## Calculated isomers (gas phase, 298.15 K)

### C11H14O2 (±0.6 kcal/mol)

| isomer | ΔH relative to the lowest isomer listed (kcal/mol) |
| --- | --- |
| CC(=O)c1cccc(CCCO)c1 | 10.3 |
| C=CCOCc1ccc(OC)cc1 | 48.0 |
| C=CC[C@@H]1C=C[C@H](C(=O)OC)C=C1 | 41.5 |
| C/C(=C\Oc1ccccc1)CCO | 32.6 |
| CCC(=O)OCCc1ccccc1 | 1.1 |
| OCC/C=C/c1cccc(CO)c1 | 28.4 |
| CCCC(=O)c1cccc(CO)c1 | 12.4 |
| COC(=O)c1ccc(C(C)C)cc1 | 0.0 |
| CCCc1cccc(OC(C)=O)c1 | 1.4 |
| C#CC[C@H](C=C)OC(=O)CC(=C)C | 70.3 |
| COC(=O)CCc1cccc(C)c1 | 1.2 |
| CC#CC(=O)CCC(=O)C1CCC1 | 67.5 |

### C5H8O4 (±0.4 kcal/mol)

| isomer | ΔH relative to the lowest isomer listed (kcal/mol) |
| --- | --- |
| O=CCOC(=O)CCO | 11.6 |
| CC(=O)CC(=O)OCO | 0.0 |
| O=CCC(=O)OCCO | 11.4 |
| CC(=O)COC(=O)CO | 6.3 |

### C7H14BNO3 (±0.2 kcal/mol)

| isomer | ΔH relative to the lowest isomer listed (kcal/mol) |
| --- | --- |
| C=CCC/N=C(\CB(O)O)OC | 0.0 |
| C=CCC/N=C(/CB(O)O)OC | 0.0 |

### C13H24NO2P (±0.3 kcal/mol)

| isomer | ΔH relative to the lowest isomer listed (kcal/mol) |
| --- | --- |
| CP(C)[C@]12CCCNCC[C@H]1[C@@H](C(=O)O)CC2 | 4.2 |
| CP(C)[C@]12CCCNCC[C@H]1[C@H](C(=O)O)CC2 | 0.0 |
| CP(C)[C@]12CCCNCC[C@@H]1[C@@H](C(=O)O)CC2 | 1.3 |
| CP(C)[C@]12CCCNCC[C@@H]1[C@H](C(=O)O)CC2 | 4.0 |

### C11H14N2S2 (±0.2 kcal/mol)

| isomer | ΔH relative to the lowest isomer listed (kcal/mol) |
| --- | --- |
| Cc1ncc2c(n1)CS[C@]1(C)CCS[C@@H]21 | 3.2 |
| Cc1ncc2c(n1)CS[C@]1(C)CCS[C@H]21 | 0.0 |

### C15H12N6O (±0.9 kcal/mol)

| isomer | ΔH relative to the lowest isomer listed (kcal/mol) |
| --- | --- |
| O=C(Nc1ccccc1/C=N/c1ccncc1)c1c[nH]nn1 | 23.9 |
| O=C(c1cc2cnnnc2cn1)[C@H]1CCCc2ccnnc21 | 71.7 |
| CC(=O)Nc1cnc2ccc(/C=N/c3ccncn3)cc2n1 | 0.0 |
| Nc1nn[nH]c1OCC#Cc1ccc2c3c(nnc2c1)CC3 | 127.2 |
| N#Cc1ccc(Nc2cccn2C(=O)Nc2c[nH]cn2)cc1 | 3.7 |

### C3H5FS (±0.2 kcal/mol)

| isomer | ΔH relative to the lowest isomer listed (kcal/mol) |
| --- | --- |
| CC(=S)CF | 3.0 |
| C/C(F)=C/S | 0.0 |
| FC/C=C/S | 6.2 |
| F/C=C\CS | 6.0 |
| FCCC=S | 7.0 |
| CS/C=C/F | 8.5 |
| FC[C@H]1CS1 | 4.4 |

### C11H14BN3O3 (±0.8 kcal/mol)

| isomer | ΔH relative to the lowest isomer listed (kcal/mol) |
| --- | --- |
| C[C@H](CNc1cccc(B(O)O)c1)c1ncno1 | 7.0 |
| CC(C)(C)c1c(O)cc(B(O)O)c2nncnc12 | 0.0 |